Calculated conformers (isolated molecules, atoms numbered as in the SMILES, hydrogens last, machine-learned potential, ±0.4 kJ/mol)

**S[C@@H]1C[C@H]1c1ccncc1**

conformer: shape | ΔE (kJ/mol)
1: H11-S1-C2-C3 -75°; C3-C4-C5-C6 129° | 0.0
2: H11-S1-C2-C3 144°; C3-C4-C5-C6 131° | 0.4
3: H11-S1-C2-C3 34°; C3-C4-C5-C6 -53° | 9.3

**CC[C@@H](CN)CSC**

1: C1-C2-C3-C4 179°; C2-C3-C4-N5 178°; C3-C4-N5-H17 -80°; C2-C3-C6-S7 -65°; C3-C6-S7-C8 179° | 0.0
2: C1-C2-C3-C4 178°; C2-C3-C4-N5 71°; C3-C4-N5-H17 -162°; C2-C3-C6-S7 -175°; C3-C6-S7-C8 -178° | 1.4
3: C1-C2-C3-C4 62°; C2-C3-C4-N5 175°; C3-C4-N5-H17 165°; C2-C3-C6-S7 -70°; C3-C6-S7-C8 180° | 1.5
4: C1-C2-C3-C4 176°; C2-C3-C4-N5 71°; C3-C4-N5-H17 -161°; C2-C3-C6-S7 -172°; C3-C6-S7-C8 -61° | 1.6
5: C1-C2-C3-C4 -61°; C2-C3-C4-N5 -59°; C3-C4-N5-H17 -171°; C2-C3-C6-S7 54°; C3-C6-S7-C8 62° | 3.9

**C[Si](C)(C)[C@@H]1C=C1N**

1: C1-Si2-C5-C6 -91°; C6-C7-N8-H20 160° | 0.0
2: C1-Si2-C5-C6 -88°; C6-C7-N8-H20 -25° | 0.9

**CC(=O)O[C@@H](CN)CC(F)F**

1: C1-C2-O4-C5 179°; C2-O4-C5-C6 82°; O4-C5-C6-N7 -173°; C5-C6-N7-H18 -165°; O4-C5-C8-C9 64° | 0.0
2: C1-C2-O4-C5 178°; C2-O4-C5-C6 100°; O4-C5-C6-N7 -60°; C5-C6-N7-H18 -51°; O4-C5-C8-C9 63° | 1.5
3: C1-C2-O4-C5 -180°; C2-O4-C5-C6 161°; O4-C5-C6-N7 61°; C5-C6-N7-H18 -70°; O4-C5-C8-C9 140° | 1.7
4: C1-C2-O4-C5 -178°; C2-O4-C5-C6 162°; O4-C5-C6-N7 -64°; C5-C6-N7-H18 -172°; O4-C5-C8-C9 143° | 2.1
5: C1-C2-O4-C5 179°; C2-O4-C5-C6 83°; O4-C5-C6-N7 -173°; C5-C6-N7-H18 -174°; O4-C5-C8-C9 169° | 3.6

**C=CCC#Cc1ccncc1**

conformer: shape; ΔE (kJ/mol)
1: C1-C2-C3-C4 0°; 0.0
2: C1-C2-C3-C4 123°; 2.7

**CSc1c(C(C)(C)C)cccc1C(F)(F)F**

conformer: shape | ΔE (kJ/mol)
1: C1-S2-C3-C4 94°; C3-C4-C5-C6 60°; C11-C12-C13-F14 -118° | 0.0
2: C1-S2-C3-C4 82°; C3-C4-C5-C6 7°; C11-C12-C13-F14 -117° | 15.2